## Conformers (calculated, isolated molecules, atoms numbered as in the SMILES, hydrogens last, machine-learned potential, ±0.1 kcal/mol)

### OC[C@H](CS)[C@H]1CO1

| conformer | shape | ΔE (kcal/mol) |
| --- | --- | --- |
| 1 | H9-O1-C2-C3 -43°; O1-C2-C3-C4 -168°; C2-C3-C4-S5 174°; C3-C4-S5-H15 68°; C2-C3-C6-C7 -132°; hydrogen bond O1-H···O8 2.04 Å | 0.00 |
| 2 | H9-O1-C2-C3 61°; O1-C2-C3-C4 54°; C2-C3-C4-S5 163°; C3-C4-S5-H15 164°; C2-C3-C6-C7 -41°; hydrogen bond O1-H···O8 2.03 Å | 0.44 |
| 3 | H9-O1-C2-C3 -179°; O1-C2-C3-C4 58°; C2-C3-C4-S5 62°; C3-C4-S5-H15 67°; C2-C3-C6-C7 -144° | 0.50 |
| 4 | H9-O1-C2-C3 -44°; O1-C2-C3-C4 -169°; C2-C3-C4-S5 66°; C3-C4-S5-H15 64°; C2-C3-C6-C7 -133°; hydrogen bond O1-H···O8 2.07 Å | 0.66 |
| 5 | H9-O1-C2-C3 -41°; O1-C2-C3-C4 -171°; C2-C3-C4-S5 72°; C3-C4-S5-H15 -73°; C2-C3-C6-C7 -133°; hydrogen bond O1-H···O8 2.04 Å | 0.83 |

### OC[C@H](CS)[C@@H]1CO1

| conformer | shape | ΔE (kcal/mol) |
| --- | --- | --- |
| 1 | H9-O1-C2-C3 -57°; O1-C2-C3-C4 -164°; C2-C3-C4-S5 -61°; C3-C4-S5-H15 73°; C2-C3-C6-C7 38°; hydrogen bond O1-H···O8 2.03 Å | 0.00 |
| 2 | H9-O1-C2-C3 -58°; O1-C2-C3-C4 78°; C2-C3-C4-S5 -61°; C3-C4-S5-H15 -69°; C2-C3-C6-C7 -98° | 0.07 |
| 3 | H9-O1-C2-C3 -60°; O1-C2-C3-C4 -169°; C2-C3-C4-S5 67°; C3-C4-S5-H15 66°; C2-C3-C6-C7 44°; hydrogen bond O1-H···O8 2.04 Å | 0.11 |
| 4 | H9-O1-C2-C3 -177°; O1-C2-C3-C4 -51°; C2-C3-C4-S5 -57°; C3-C4-S5-H15 77°; C2-C3-C6-C7 -91° | 0.20 |
| 5 | H9-O1-C2-C3 58°; O1-C2-C3-C4 -80°; C2-C3-C4-S5 60°; C3-C4-S5-H15 63°; C2-C3-C6-C7 -96° | 0.38 |

### OC[C@H](CS)Oc1ccccc1

| conformer | shape | ΔE (kcal/mol) |
| --- | --- | --- |
| 1 | H13-O1-C2-C3 59°; O1-C2-C3-C4 57°; C2-C3-C4-S5 73°; C3-C4-S5-H19 -77°; C2-C3-O6-C7 -162° | 0.00 |
| 2 | H13-O1-C2-C3 -55°; O1-C2-C3-C4 -178°; C2-C3-C4-S5 74°; C3-C4-S5-H19 68°; C2-C3-O6-C7 -161° | 0.43 |
| 3 | H13-O1-C2-C3 -55°; O1-C2-C3-C4 -178°; C2-C3-C4-S5 77°; C3-C4-S5-H19 177°; C2-C3-O6-C7 -161° | 1.35 |
| 4 | H13-O1-C2-C3 -59°; O1-C2-C3-C4 -175°; C2-C3-C4-S5 -58°; C3-C4-S5-H19 -51°; C2-C3-O6-C7 -156° | 1.47 |
| 5 | H13-O1-C2-C3 57°; O1-C2-C3-C4 -95°; C2-C3-C4-S5 57°; C3-C4-S5-H19 -86°; C2-C3-O6-C7 -77° | 2.13 |